Enthalpies of isomers (computed, gas phase, 298.15 K):

C13H11F3N4O3S (±0.04 eV):

isomer,ΔH relative to the lowest isomer listed (eV)
FC(F)(F)c1coc(COCc2cscn2)c1CNc1ncno1,0.000
COc1c(F)c(/C=N/c2nnsn2)c(CCO)c(C=O)c1C(F)F,0.865

C6H11NO2S (±0.009 eV):

isomer,ΔH relative to the lowest isomer listed (eV)
C=CO[C@H](/C=C\N)[S@@](C)=O,0.000
C=CO[C@H](/C=C\N)[S@](C)=O,0.004
C=CO[C@H](/C=C/N)[S@](C)=O,0.163
C=CO[C@H](/C=C/N)[S@@](C)=O,0.170

C10H10F2 (±0.02 eV):

isomer,ΔH relative to the lowest isomer listed (eV)
C=Cc1ccccc1C(C)(F)F,0.000
C=Cc1cccc(CC(F)F)c1,0.087
C=C(C)c1cccc(C(F)F)c1,0.133
C=C(C)c1ccc(C(F)F)cc1,0.134
C=CCc1cccc(C(F)F)c1,0.313
FC(F)c1ccc(C2CC2)cc1,0.536
FC(F)c1cccc(C2CC2)c1,0.541
FC/C=C/c1cccc(CF)c1,0.579

C9H15F3O (±0.01 eV):

isomer,ΔH relative to the lowest isomer listed (eV)
CC(C)[C@H]1CC[C@@H](OC(F)(F)F)C1,0.000
CC(C)[C@H]1CC[C@H](OC(F)(F)F)C1,0.002

C4H2Br2O (±0.014 eV):

isomer,ΔH relative to the lowest isomer listed (eV)
Brc1cocc1Br,0.000
Brc1ccc(Br)o1,0.018

C7H5NO3 (±0.02 eV):

isomer,ΔH relative to the lowest isomer listed (eV)
C#Cc1nc(OC(C)=O)co1,0.000
C#Cc1nc(C(=O)OC)co1,0.078